# Isomers of C9H19NO2S (computed, isolated molecules, 298.15 K, ±0.6 kcal/mol)

isomer,ΔH relative to the lowest isomer listed (kcal/mol)
CO[C@@H]1SC[C@H](CCO)C[C@@H]1CN,0.0
CC(C)(C)CNS(=O)(=O)CC1CC1,5.3